**Computed acidities (gas phase, 298.15 K, ±0.5 kcal/mol)**

**C=Cc1cccc(S)c1**

| ion formed | atom | deprotonation enthalpy (kcal/mol) |
| --- | --- | --- |
| C=Cc1cccc([S-])c1 | S | 337.7 |

**CC#CC1CCC(=O)N1**

| ion formed | atom | deprotonation enthalpy (kcal/mol) |
| --- | --- | --- |
| CC#CC1CCC(=O)[N-]1 | N | 359.1 |
| CC#CC1C[CH-]C(=O)N1 | C | 373.6 |

**CC(C)(O)CCN**

| ion formed | atom | deprotonation enthalpy (kcal/mol) |
| --- | --- | --- |
| CC(C)([O-])CCN | O | 370.2 |

**CC(=O)S(C)(=O)=O**

| ion formed | atom | deprotonation enthalpy (kcal/mol) |
| --- | --- | --- |
| [CH2-]C(=O)S(C)(=O)=O | C | 341.9 |
| [CH2-]S(=O)(=O)C(C)=O | C | 358.5 |